# Computed proton affinities of CCC1COCCCC1C (gas phase, 298.15 K, ±0.5 kcal/mol)

ion formed,atom,proton affinity (kcal/mol)
CCC1C[OH+]CCCC1C,O,201.1